# Calculated bond dissociation enthalpy by substituent (gas phase, 298.15 K, ±2 kJ/mol)

| substituent | molecule | product | bond dissociation enthalpy (kJ/mol) |
| --- | --- | --- | --- |
| chloromethyl | CN(CCCl)C(=O)CC1CO1 | C[N]CCCl + O=[C]CC1CO1 | 384 |
| isopropyl | CC(C)CN(C)C(=O)CC1CO1 | C[N]CC(C)C + O=[C]CC1CO1 | 383 |
| H | CN(C)C(=O)CC1CO1 | C[N]C + O=[C]CC1CO1 | 382 |
| 2-furyl | CN(Cc1ccco1)C(=O)CC1CO1 | C[N]Cc1ccco1 + O=[C]CC1CO1 | 390 |
| cyano | CN(CC#N)C(=O)CC1CO1 | C[N]CC#N + O=[C]CC1CO1 | 385 |